## Reaction enthalpies from bond strengths (calculated, isolated molecules, 298.15 K, bond dissociation enthalpies in kJ/mol, ±2 kJ/mol)

C[Si](C)(C)OC=COc1ccccc1 + chlorine (ClCl) -> hydrogen chloride (Cl) + C[Si](C)(CCl)OC=COc1ccccc1: ΔH -100.9 kJ/mol
  broken: H-C in C[Si](C)(C)OC=COc1ccccc1 425.4, Cl-Cl in chlorine (ClCl) 242.0
  formed: H-Cl in hydrogen chloride (Cl) 431.1, C-Cl in C[Si](C)(CCl)OC=COc1ccccc1 337.2

C[Si](C)(C)OC=C[N+](=O)[O-] + hydrogen chloride (Cl) -> C[Si](C)(C)OC=CCl + O=[NH+][O-]: ΔH 47.1 kJ/mol
  broken: C-N in C[Si](C)(C)OC=C[N+](=O)[O-] 308.3, Cl-H in hydrogen chloride (Cl) 431.1
  formed: C-Cl in C[Si](C)(C)OC=CCl 397.8, N-H in O=[NH+][O-] 294.5